Bonds broken and formed, calculated (isolated molecules, 298.15 K, bond dissociation enthalpies in kJ/mol, ±1.9 kJ/mol)

Oc1nccnn1 + N (ammonia) → Nc1nccnn1 + O (water)
Broken: C-O in Oc1nccnn1 496.4, N-H in N (ammonia) 448.6
Formed: C-N in Nc1nccnn1 470.2, O-H in O (water) 496.4
ΔH = 945.0 - 966.6 = -21.6 kJ/mol

Oc1nnc(F)o1 + C (methane) → Cc1nnc(F)o1 + O (water)
Broken: C-O in Oc1nnc(F)o1 514.6, C-H in C (methane) 438.0
Formed: C-C in Cc1nnc(F)o1 491.2, O-H in O (water) 496.4
ΔH = 952.6 - 987.6 = -35.0 kJ/mol